Tautomers (calculated, gas phase, 298.15 K, machine-learned potential, ±2 kJ/mol)

| tautomer A | tautomer B | ΔH (A to B) (kJ/mol) | ΔG (A to B) (kJ/mol) |
| --- | --- | --- | --- |
| C#CCC(=O)C=CCOC(C)=O | C#CCC(=O)C=CCOC(=C)O | 108 | 111 |
| C#CCC(=O)C=CCOC(C)=O | C#CC=C(O)C=CCOC(=C)O | 112 | 117 |
| C#CCC(=O)C=CCOC(C)=O | C#CC=C(O)C=CCOC(C)=O | 2 | 4 |